Computed geometry (gas phase, Å, at the energy minimum):

**CC(C)C[P@H]C1CC1, C7H15P**

23
CC(C)C[P@H]C1CC1 C7H15P
C 2.188 0.527 -1.637
C 1.324 0.179 -0.431
C 2.199 -0.107 0.784
C 0.329 1.310 -0.159
P -0.942 0.886 1.119
C -2.020 -0.212 0.155
C -1.844 -1.702 0.337
C -3.049 -1.023 0.906
H 1.577 0.687 -2.526
H 2.902 -0.267 -1.853
H 2.751 1.443 -1.448
H 0.756 -0.726 -0.669
H 1.605 -0.366 1.660
H 2.885 -0.929 0.581
H 2.796 0.774 1.033
H 0.871 2.191 0.197
H -0.172 1.593 -1.088
H -1.704 2.070 0.985
H -2.303 0.111 -0.839
H -1.976 -2.327 -0.533
H -1.082 -2.033 1.028
H -3.095 -0.896 1.977
H -4.000 -1.184 0.421

Rotational constants (GHz): 2.894, 0.905, 0.845

**CC(C)C[P@H]C1CCC1, C8H17P**

26
CC(C)C[P@H]C1CCC1 C8H17P
C -0.819 1.675 -2.968
C 0.329 1.249 -2.061
C 0.924 2.461 -1.353
C -0.152 0.197 -1.061
P 1.199 -0.552 -0.043
C 0.191 -1.647 1.031
C 0.839 -2.161 2.341
C -0.549 -2.065 3.009
C -0.981 -1.099 1.885
H -1.244 0.821 -3.495
H -0.483 2.400 -3.710
H -1.614 2.140 -2.382
H 1.109 0.795 -2.679
H 1.799 2.195 -0.760
H 1.227 3.220 -2.074
H 0.186 2.908 -0.684
H -0.608 -0.635 -1.605
H -0.927 0.622 -0.418
H 1.333 0.487 0.910
H -0.148 -2.494 0.430
H 1.527 -1.420 2.752
H 1.334 -3.129 2.314
H -0.595 -1.703 4.034
H -1.084 -3.011 2.942
H -1.989 -1.195 1.486
H -0.803 -0.059 2.161

Rotational constants (GHz): 3.189, 0.584, 0.552

**CC(C)C[P@H]OC(F)(F)F, C5H10F3OP**

20
CC(C)C[P@H]OC(F)(F)F C5H10F3OP
C -0.648 1.375 -1.290
C -0.187 -0.045 -0.992
C -0.342 -0.929 -2.223
C -0.959 -0.654 0.181
P -0.651 0.184 1.777
O 0.854 -0.528 2.102
C 1.884 0.263 2.426
F 2.960 -0.490 2.598
F 1.673 0.947 3.552
F 2.157 1.160 1.471
H -0.081 1.797 -2.119
H -1.704 1.378 -1.570
H -0.527 2.033 -0.431
H 0.873 -0.019 -0.723
H 0.213 -0.521 -3.067
H 0.021 -1.939 -2.034
H -1.392 -0.997 -2.513
H -2.037 -0.575 -0.003
H -0.723 -1.714 0.289
H -1.384 -0.724 2.569

Rotational constants (GHz): 1.938, 0.615, 0.575

**CC(C)[P@H]CF, C4H10FP**

16
CC(C)[P@H]CF C4H10FP
C -0.674 1.519 1.110
C -0.397 0.238 0.329
C -1.275 0.158 -0.916
P 1.389 0.208 -0.157
C 1.586 -1.557 -0.638
F 1.048 -2.454 0.283
H -0.065 1.580 2.012
H -0.464 2.399 0.500
H -1.722 1.560 1.407
H -0.594 -0.625 0.965
H -2.328 0.191 -0.637
H -1.076 0.998 -1.584
H -1.111 -0.765 -1.473
H 1.938 0.064 1.136
H 2.648 -1.779 -0.741
H 1.098 -1.736 -1.596

Rotational constants (GHz): 4.131, 1.744, 1.561